## Computed geometry (gas phase, Å, at the energy minimum)

46
C15H23NO6S
O -0.526 -3.876 -4.888
H -0.895 0.522 -2.923
N -1.181 -3.482 -3.937
C 0.909 0.382 0.879
H -1.879 1.903 3.098
C -0.382 -0.400 -2.646
H -1.813 -1.733 3.482
H 0.886 -1.200 2.329
C -1.199 1.474 2.362
C 0.029 2.383 2.208
H -2.936 -0.429 3.068
H 4.521 2.417 0.125
O 2.909 3.568 2.085
H 1.797 1.210 2.637
H 0.261 2.877 3.150
H -2.523 -0.736 0.694
O -1.803 -4.190 -3.160
H -2.439 -2.415 1.253
C 0.151 0.716 -0.408
H 3.434 1.077 -0.344
H -2.028 -1.660 -4.399
O -0.624 -1.517 0.996
H 0.924 -1.848 -3.600
C -1.998 -0.910 2.792
H 0.252 -0.720 -4.800
C 1.262 1.582 1.759
H -0.985 -2.230 -1.580
H -2.401 -1.227 -1.966
C 3.766 1.715 0.471
H 4.151 1.135 1.306
H -1.752 1.435 1.422
H -0.181 3.169 1.482
C -1.246 -2.008 -3.728
C -1.407 -1.521 -2.289
S 2.429 2.726 1.027
H -0.345 0.107 3.770
O 1.774 -0.526 -1.652
C -0.816 0.061 2.786
C 0.147 -0.607 1.783
O 1.828 3.329 -0.133
C 0.636 -0.115 -1.576
C 0.066 -1.232 -3.862
H -0.924 0.579 -0.308
H 0.321 1.757 -0.696
H 1.830 -0.111 0.571
C -1.998 -1.427 1.364
SMILES: CS(=O)(=O)[C@H]1CC[C@H]2CCO[C@H]2[C@H]1CC(=O)[C@@H]1C[C@H]([N+](=O)[O-])C1

46
C15H23NO6S
H 4.822 -1.818 0.491
C -0.506 0.441 1.467
C 1.152 -0.072 -0.436
H -0.747 -1.011 -0.929
C 1.820 -1.323 0.159
H 1.916 0.460 -1.010
C 0.058 -0.477 -1.440
C 3.619 -1.704 -1.321
C -1.805 0.443 -3.365
H -1.475 1.028 4.557
H -1.248 0.085 -4.223
C 4.143 -1.126 -0.008
C 1.274 -2.597 -1.986
H 4.301 -2.437 -1.749
C -1.118 1.489 2.361
H 4.655 -0.173 -0.140
H 3.462 -0.918 -2.060
C -1.934 0.989 3.574
H 1.148 -1.775 0.888
O 3.006 -0.934 0.848
H 1.540 0.931 1.409
C 0.715 0.864 0.691
O 0.324 1.797 -2.720
N -4.410 1.659 3.367
C -2.424 2.140 1.808
H -2.939 1.452 1.142
O -4.705 0.932 4.302
O -1.522 1.592 -1.075
H 0.545 1.878 0.328
H -2.354 3.115 1.340
O -0.992 -0.670 1.388
H -2.460 -0.323 -2.956
H 1.736 -3.177 -2.787
H -2.878 2.969 3.799
H 1.409 -0.729 -3.087
H -2.315 -0.011 3.374
H -0.103 -1.602 -3.286
H -2.385 1.325 -3.629
S -0.702 1.003 -2.101
H 2.511 -3.260 -0.368
C -2.978 2.048 3.229
H 0.471 -3.214 -1.575
O -5.193 2.115 2.548
C 2.291 -2.325 -0.889
H -0.385 2.248 2.630
C 0.661 -1.324 -2.560
SMILES: CS(=O)(=O)[C@H]1CC[C@H]2CCO[C@H]2[C@@H]1CC(=O)[C@@H]1C[C@H]([N+](=O)[O-])C1